**Conformers of C=C[C@@H]1C=C1CC(C)=O, computed (gas phase, atoms numbered as in the SMILES, hydrogens last, ±0.1 kcal/mol)**

conformer: shape | relative energy (kcal/mol)
1: C1-C2-C3-C4 -153°; C4-C5-C6-C7 120°; C5-C6-C7-C8 68° | 0.00
2: C1-C2-C3-C4 -152°; C4-C5-C6-C7 121°; C5-C6-C7-C8 -40° | 0.21
3: C1-C2-C3-C4 -153°; C4-C5-C6-C7 1°; C5-C6-C7-C8 -66° | 0.22
4: C1-C2-C3-C4 -152°; C4-C5-C6-C7 -1°; C5-C6-C7-C8 179° | 0.26
5: C1-C2-C3-C4 -152°; C4-C5-C6-C7 119°; C5-C6-C7-C8 172° | 0.33

19
C=C[C@@H]1C=C1CC(C)=O conformer 1, 0.00 kcal/mol
C -3.028 0.600 0.212
C -2.081 0.132 -0.603
C -0.756 0.760 -0.783
C 0.007 0.603 -2.079
C 0.455 -0.093 -1.086
C 1.398 -1.075 -0.506
C 2.204 -0.463 0.635
C 1.441 -0.108 1.883
O 3.395 -0.291 0.528
H -2.870 1.498 0.795
H -3.982 0.103 0.313
H -2.263 -0.769 -1.181
H -0.616 1.676 -0.210
H 0.047 0.891 -3.113
H 2.092 -1.436 -1.261
H 0.823 -1.916 -0.109
H 0.558 0.480 1.638
H 1.092 -1.026 2.359
H 2.085 0.434 2.568

19
C=C[C@@H]1C=C1CC(C)=O conformer 2, 0.21 kcal/mol
C -0.206 -2.812 -1.808
C 0.403 -2.189 -0.798
C 0.674 -0.737 -0.760
C 1.853 -0.193 0.016
C 0.695 0.003 0.558
C -0.172 0.506 1.642
C -1.193 1.538 1.172
C -0.727 2.544 0.155
O -2.312 1.546 1.628
H -0.383 -3.877 -1.787
H -0.542 -2.267 -2.681
H 0.732 -2.756 0.067
H 0.350 -0.201 -1.652
H 2.924 -0.109 0.037
H 0.440 0.980 2.413
H -0.727 -0.310 2.103
H -1.478 3.318 0.033
H -0.558 2.040 -0.798
H 0.226 2.978 0.458

19
C=C[C@@H]1C=C1CC(C)=O conformer 3, 0.22 kcal/mol
C 2.924 -2.131 -0.516
C 2.077 -1.223 -0.029
C 1.393 -0.203 -0.852
C 0.953 1.110 -0.244
C 0.004 0.266 -0.490
C -1.420 -0.133 -0.501
C -2.328 0.972 0.013
C -2.177 1.351 1.462
O -3.131 1.506 -0.716
H 3.402 -2.858 0.124
H 3.159 -2.164 -1.572
H 1.855 -1.205 1.034
H 1.669 -0.219 -1.904
H 1.289 2.062 0.124
H -1.538 -1.026 0.119
H -1.725 -0.387 -1.516
H -2.457 0.502 2.087
H -1.137 1.584 1.686
H -2.814 2.198 1.690

19
C=C[C@@H]1C=C1CC(C)=O conformer 4, 0.26 kcal/mol
C -2.910 2.451 0.397
C -1.712 2.013 0.005
C -0.700 1.431 0.912
C 0.774 1.539 0.592
C 0.254 0.371 0.412
C 0.350 -1.039 0.003
C 1.723 -1.447 -0.505
C 1.862 -2.894 -0.904
O 2.641 -0.665 -0.581
H -3.209 2.401 1.436
H -3.614 2.872 -0.304
H -1.429 2.077 -1.041
H -1.006 1.402 1.957
H 1.623 2.194 0.547
H 0.080 -1.694 0.836
H -0.386 -1.255 -0.777
H 1.102 -3.159 -1.639
H 1.705 -3.532 -0.033
H 2.852 -3.070 -1.312